Calculated conformers (gas phase, atoms numbered as in the SMILES, hydrogens last, from a machine-learned potential, ±0.4 kJ/mol)

**CNc1n[nH]nc1C(F)F**

conformer	shape	ΔE (kJ/mol)
1	C1-N2-C3-N4 16°; N6-C7-C8-F9 -140°	0.00
2	C1-N2-C3-N4 150°; N6-C7-C8-F9 -115°	6.97
3	C1-N2-C3-N4 118°; N6-C7-C8-F9 26°	17.90

**CC(=O)Nc1cccc2nc(CN)ccc12**

conformer	shape	ΔE (kJ/mol)
1	C1-C2-N4-C5 -180°; C2-N4-C5-C6 -9°; N10-C11-C12-N13 11°; C11-C12-N13-H26 -50°	0.00
2	C1-C2-N4-C5 -178°; C2-N4-C5-C6 -2°; N10-C11-C12-N13 -2°; C11-C12-N13-H26 56°	0.25
3	C1-C2-N4-C5 177°; C2-N4-C5-C6 -4°; N10-C11-C12-N13 144°; C11-C12-N13-H26 170°	0.74
4	C1-C2-N4-C5 176°; C2-N4-C5-C6 3°; N10-C11-C12-N13 143°; C11-C12-N13-H26 -72°	0.83
5	C1-C2-N4-C5 169°; C2-N4-C5-C6 -118°; N10-C11-C12-N13 4°; C11-C12-N13-H26 -54°	2.03